## Electron affinities of radicals, computed (gas phase, 298.15 K, ±2 kJ/mol)

| radical | anion | electron affinity (kJ/mol) |
| --- | --- | --- |
| CC(C)([CH]C#N)c1ccccc1 | CC(C)([CH-]C#N)c1ccccc1 | 156.6 |